Tautomeric equilibria (calculated, isolated molecules, 298.15 K, ±1.7 kJ/mol)

tautomer A	tautomer B	ΔH (A to B) (kJ/mol)	ΔG (A to B) (kJ/mol)	B at equilibrium (%)
CC1COC(=CO)C1	CC1COC(C=O)C1	-17	-18	>99
CCC1CC(=C(O)O)CO1	CCC1CC(C(=O)O)CO1	-106	-102	>99